Bonds broken and formed (computed, isolated molecules, 298.15 K, bond dissociation enthalpies in kJ/mol, from a machine-learned potential, ±3 kJ/mol):

O=C(O)c1ncccc1-c1ccccc1 + chloromethane, CCl → methane, C + O=C(O)c1nccc(Cl)c1-c1ccccc1: ΔH -14.3 kJ/mol
  broken: H-C in O=C(O)c1ncccc1-c1ccccc1 473.4, C-Cl in chloromethane, CCl 349.7
  formed: H-C in methane, C 438.0, C-Cl in O=C(O)c1nccc(Cl)c1-c1ccccc1 399.4

O=CC=CC=Cc1ccc([N+](=O)[O-])cc1 + hydrogen bromide, Br → O=[N+]([O-])c1ccc(C=CBr)cc1 + acrolein, C=CC=O: ΔH 61.7 kJ/mol
  broken: C-C in O=CC=CC=Cc1ccc([N+](=O)[O-])cc1 497.5, Br-H in hydrogen bromide, Br 364.7
  formed: C-Br in O=[N+]([O-])c1ccc(C=CBr)cc1 332.2, C-H in acrolein, C=CC=O 468.3

S=CCc1ccco1 + hydrogen peroxide, OO → OC=S + furfuryl alcohol, OCc1ccco1: ΔH -262.9 kJ/mol
  broken: C-C in S=CCc1ccco1 288.3, O-O in hydrogen peroxide, OO 209.5
  formed: C-O in OC=S 435.6, C-O in furfuryl alcohol, OCc1ccco1 325.1

CC(=O)CC1C(=O)NC(=O)C1N + hydrogen chloride, Cl → CC(=O)CCl + NC1CC(=O)NC1=O: ΔH 55.3 kJ/mol
  broken: C-C in CC(=O)CC1C(=O)NC(=O)C1N 344.6, Cl-H in hydrogen chloride, Cl 431.1
  formed: C-Cl in CC(=O)CCl 318.9, C-H in NC1CC(=O)NC1=O 401.5

Oc1c[nH]c2cc(C3CC3)ccc12 + hydrogen peroxide, OO → Oc1ccc2c(O)c[nH]c2c1 + hydroxycyclopropane, OC1CC1: ΔH -213.4 kJ/mol
  broken: C-C in Oc1c[nH]c2cc(C3CC3)ccc12 470.8, O-O in hydrogen peroxide, OO 209.5
  formed: C-O in Oc1ccc2c(O)c[nH]c2c1 464.1, C-O in hydroxycyclopropane, OC1CC1 429.6